# Bond strengths, calculated (gas phase, 298.15 K, from a machine-learned potential, ±0.5 kcal/mol)

## NCC(C=O)NC(=O)c1ccccc1

bond,radicals formed,bond dissociation enthalpy (kcal/mol)
C-N,[NH2] + [CH2]C(C=O)NC(=O)c1ccccc1,88.4
C-C,[CH2]N + O=C[CH]NC(=O)c1ccccc1,64.4
C-C,NC[CH]NC(=O)c1ccccc1 + [CH]=O,76.5
C-N,NC[CH]C=O + [NH]C(=O)c1ccccc1,88.8
C-N,[NH]C(C=O)CN + O=[C]c1ccccc1,97.9
C-C,NCC(C=O)N[C]=O + [c]1ccccc1,102.1
N-H,[NH]CC(C=O)NC(=O)c1ccccc1 + [H],100.6
C-H,N[CH]C(C=O)NC(=O)c1ccccc1 + [H],90.8
C-H,NC[C](C=O)NC(=O)c1ccccc1 + [H],79.7
C-H,NCC([C]=O)NC(=O)c1ccccc1 + [H],90.7
N-H,NCC(C=O)[N]C(=O)c1ccccc1 + [H],108.6
C-H,NCC(C=O)NC(=O)c1[c]cccc1 + [H],111.1
C-H,NCC(C=O)NC(=O)c1c[c]ccc1 + [H],112.8
C-H,NCC(C=O)NC(=O)c1cc[c]cc1 + [H],112.9

## CSC1C=CCC=C1

bond,radicals formed,bond dissociation enthalpy (kcal/mol)
C-S,[CH3] + [S]C1C=CCC=C1,75.9
C-S,C[S] + [CH]1C=CCC=C1,50.8
C-H,[CH2]SC1C=CCC=C1 + [H],94.6
C-H,CS[C]1C=CCC=C1 + [H],75.3
C-H,CSC1[C]=CCC=C1 + [H],111.2
C-H,CSC1C=[C]CC=C1 + [H],109.9
C-H,CSC1C=C[CH]C=C1 + [H],74.9

## C=Cc1c[nH]c(SC)n1

bond,radicals formed,bond dissociation enthalpy (kcal/mol)
C-C,[CH]=C + CSc1n[c]c[nH]1,123.3
C-S,C=Cc1c[nH][c]n1 + C[S],91.7
C-S,C=Cc1c[nH]c([S])n1 + [CH3],64.0
C-H,[CH]=Cc1c[nH]c(SC)n1 + [H],112.6
C-H,C=[C]c1c[nH]c(SC)n1 + [H],106.7
C-H,C=Cc1[c][nH]c(SC)n1 + [H],120.4
N-H,C=CC1=C[N]C(SC)=N1 + [H],83.3
C-H,[CH2]Sc1nc(C=C)c[nH]1 + [H],95.6

## COC(CS)=NCCCO

bond,radicals formed,bond dissociation enthalpy (kcal/mol)
C-O,[CH3] + [O]C(CS)=NCCCO,71.9
C-O,C[O] + OCCCN=[C]CS,97.3
C-C,CO[C]=NCCCO + [CH2]S,87.8
C-S,[CH2]C(=NCCCO)OC + [SH],67.0
C-N,COC(=[N])CS + [CH2]CCO,83.5
C-C,[CH2]N=C(CS)OC + [CH2]CO,81.8
C-C,[CH2]CN=C(CS)OC + [CH2]O,89.8
C-O,[CH2]CCN=C(CS)OC + [OH],96.9
C-H,[CH2]OC(CS)=NCCCO + [H],99.3
C-H,COC([CH]S)=NCCCO + [H],84.9
S-H,COC(C[S])=NCCCO + [H],87.6
C-H,COC(CS)=N[CH]CCO + [H],87.6
C-H,COC(CS)=NC[CH]CO + [H],100.9
C-H,COC(CS)=NCC[CH]O + [H],93.3
O-H,COC(CS)=NCCC[O] + [H],107.3

## N#Cc1ccc(CCC(Br)C2CCC2)cc1

bond,radicals formed,bond dissociation enthalpy (kcal/mol)
C-C,[C]#N + BrC(CCc1cc[c]cc1)C1CCC1,134.3
C-C,N#Cc1cc[c]cc1 + [CH2]CC(Br)C1CCC1,105.2
C-C,[CH2]c1ccc(C#N)cc1 + [CH2]C(Br)C1CCC1,78.1
C-C,[CH2]Cc1ccc(C#N)cc1 + Br[CH]C1CCC1,90.6
C-Br,N#Cc1ccc(CC[CH]C2CCC2)cc1 + [Br],72.2
C-C,N#Cc1ccc(CC[CH]Br)cc1 + [CH]1CCC1,92.2
C-H,N#Cc1[c]cc(CCC(Br)C2CCC2)cc1 + [H],114.4
C-H,N#Cc1c[c]c(CCC(Br)C2CCC2)cc1 + [H],113.0
C-H,N#Cc1ccc([CH]CC(Br)C2CCC2)cc1 + [H],88.8
C-H,N#Cc1ccc(C[CH]C(Br)C2CCC2)cc1 + [H],96.7
C-H,N#Cc1ccc(CC[C](Br)C2CCC2)cc1 + [H],96.9
C-H,N#Cc1ccc(CCC(Br)[C]2CCC2)cc1 + [H],95.4
C-H,N#Cc1ccc(CCC(Br)C2[CH]CC2)cc1 + [H],100.5
C-H,N#Cc1ccc(CCC(Br)C2C[CH]C2)cc1 + [H],100.3

## CS(=O)(=O)C1CCCC(CN)C1

bond,radicals formed,bond dissociation enthalpy (kcal/mol)
C-S,[CH3] + NCC1CCCC([S](=O)=O)C1,70.6
C-S,C[S](=O)=O + NCC1C[CH]CCC1,72.5
C-C,CS(=O)(=O)C1C[CH]CCC1 + [CH2]N,81.7
C-N,[CH2]C1CCCC(S(C)(=O)=O)C1 + [NH2],85.9
C-H,[CH2]S(=O)(=O)C1CCCC(CN)C1 + [H],104.1
C-H,CS(=O)(=O)[C]1CCCC(CN)C1 + [H],96.5
C-H,CS(=O)(=O)C1[CH]CCC(CN)C1 + [H],98.7
C-H,CS(=O)(=O)C1C[CH]CC(CN)C1 + [H],98.6
C-H,CS(=O)(=O)C1CC[CH]C(CN)C1 + [H],99.6
C-H,CS(=O)(=O)C1CCC[C](CN)C1 + [H],97.0
C-H,CS(=O)(=O)C1CCCC([CH]N)C1 + [H],92.0
N-H,CS(=O)(=O)C1CCCC(C[NH])C1 + [H],99.0
C-H,CS(=O)(=O)C1[CH]C(CN)CCC1 + [H],97.3